Calculated conformers (gas phase, atoms numbered as in the SMILES, hydrogens last, from a machine-learned potential, ±0.4 kJ/mol)

Cl[C@H]1CCC[C@H]2CNCC[C@H]21

{"conformer": "1", "shape": "Cl1 on C2 equatorial; C7 on C6 equatorial; C10 on C11 axial; C5 on C6 axial; C2 on C11 equatorial", "delta_e_kj_per_mol": 0.00}
{"conformer": "2", "shape": "Cl1 on C2 equatorial; C7 on C6 equatorial; C10 on C11 axial; C5 on C6 axial; C2 on C11 equatorial", "delta_e_kj_per_mol": 3.44}
{"conformer": "3", "shape": "Cl1 on C2 axial; C7 on C6 axial; C10 on C11 equatorial; C5 on C6 equatorial; C2 on C11 axial", "delta_e_kj_per_mol": 19.43}
{"conformer": "4", "shape": "differs in other angles", "delta_e_kj_per_mol": 27.67}
{"conformer": "5", "shape": "differs in other angles", "delta_e_kj_per_mol": 32.45}

Cl[C@H]1CCC[C@H]2CNCC[C@@H]21

{"conformer": "1", "shape": "Cl1 on C2 equatorial; C7 on C6 equatorial; C10 on C11 equatorial; C5 on C6 equatorial; C2 on C11 equatorial", "delta_e_kj_per_mol": 0.00}
{"conformer": "2", "shape": "Cl1 on C2 equatorial; C7 on C6 equatorial; C10 on C11 equatorial; C5 on C6 equatorial; C2 on C11 equatorial", "delta_e_kj_per_mol": 2.76}
{"conformer": "3", "shape": "differs in other angles", "delta_e_kj_per_mol": 24.21}
{"conformer": "4", "shape": "differs in other angles", "delta_e_kj_per_mol": 27.40}
{"conformer": "5", "shape": "differs in other angles", "delta_e_kj_per_mol": 27.55}

Cl[C@H]1CCC[C@@H]2CNCC[C@H]21

{"conformer": "1", "shape": "Cl1 on C2 axial; C7 on C6 equatorial; C10 on C11 equatorial; C5 on C6 equatorial; C2 on C11 equatorial", "delta_e_kj_per_mol": 0.00}
{"conformer": "2", "shape": "differs in other angles", "delta_e_kj_per_mol": 30.08}

Cl[C@H]1CCC[C@@H]2CNCC[C@@H]21

{"conformer": "1", "shape": "Cl1 on C2 axial; C7 on C6 equatorial; C10 on C11 axial; C5 on C6 axial; C2 on C11 equatorial", "delta_e_kj_per_mol": 0.00}
{"conformer": "2", "shape": "differs in other angles", "delta_e_kj_per_mol": 23.96}
{"conformer": "3", "shape": "differs in other angles", "delta_e_kj_per_mol": 24.57}

Cl[C@H]1CCCCC[C@@H](C#Cc2cnc3cnoc3c2)C1

{"conformer": "1", "shape": "differs in other angles", "delta_e_kj_per_mol": 0.00}
{"conformer": "2", "shape": "differs in other angles", "delta_e_kj_per_mol": 4.19}
{"conformer": "3", "shape": "differs in other angles", "delta_e_kj_per_mol": 8.40}
{"conformer": "4", "shape": "differs in other angles", "delta_e_kj_per_mol": 9.18}
{"conformer": "5", "shape": "differs in other angles", "delta_e_kj_per_mol": 9.66}

Cl[C@H]1CCCCC[C@H]1/N=C\c1cccc2c1CCSC2

{"conformer": "1", "shape": "C7-C8-N9-C10 -90°; N9-C10-C11-C12 95°", "delta_e_kj_per_mol": 0.00}
{"conformer": "2", "shape": "C7-C8-N9-C10 -116°; N9-C10-C11-C12 61°", "delta_e_kj_per_mol": 0.07}
{"conformer": "3", "shape": "C7-C8-N9-C10 -119°; N9-C10-C11-C12 66°", "delta_e_kj_per_mol": 1.06}
{"conformer": "4", "shape": "C7-C8-N9-C10 -94°; N9-C10-C11-C12 90°", "delta_e_kj_per_mol": 2.63}
{"conformer": "5", "shape": "C7-C8-N9-C10 -102°; N9-C10-C11-C12 -77°", "delta_e_kj_per_mol": 4.26}